Electron affinities of radicals (calculated, isolated molecules, 298.15 K, machine-learned potential, ±2 kJ/mol)

radical,anion,electron affinity (kJ/mol)
Cc1ccc(C[O])nc1,Cc1ccc(C[O-])nc1,205
Cc1ncnn1C([O])=O,Cc1ncnn1C(=O)[O-],427